A relaxed molecule, computed positions (Å). Atoms in the order of the SMILES, hydrogens last

C=NOC(=O)Cc1cccs1:

Bonds of each atom but hydrogen, with their lengths:
C1: N2 1.270, H12 1.084, H13 1.080
N2: C1 1.270, O3 1.416
O3: N2 1.416, C4 1.368
C4: O3 1.368, O5 1.192, C6 1.514
O5: C4 1.192
C6: C4 1.514, C7 1.500, H14 1.087, H15 1.090
C7: C6 1.500, C8 1.368, S11 1.719
C8: C7 1.368, C9 1.421, H16 1.079
C9: C8 1.421, C10 1.365, H17 1.080
C10: C9 1.365, S11 1.711, H18 1.077
S11: C7 1.719, C10 1.711

Double bonds: C1=N2, C4=O5
Aromatic bonds: C7:C8, C7:S11, C8:C9, C9:C10, C10:S11

| atom | x (Å) | y (Å) | z (Å) |
| --- | --- | --- | --- |
| C1 | -1.797 | 1.777 | -2.784 |
| N2 | -0.890 | 2.165 | -1.984 |
| O3 | -0.106 | 1.044 | -1.619 |
| C4 | 0.853 | 1.350 | -0.692 |
| O5 | 1.067 | 2.435 | -0.248 |
| C6 | 1.574 | 0.075 | -0.309 |
| C7 | 0.748 | -0.752 | 0.631 |
| C8 | 0.699 | -0.659 | 1.995 |
| C9 | -0.219 | -1.573 | 2.578 |
| C10 | -0.850 | -2.344 | 1.645 |
| S11 | -0.335 | -1.958 | 0.060 |
| H12 | -1.909 | 0.745 | -3.096 |
| H13 | -2.465 | 2.546 | -3.142 |
| H14 | 2.499 | 0.368 | 0.180 |
| H15 | 1.812 | -0.488 | -1.211 |
| H16 | 1.300 | 0.042 | 2.554 |
| H17 | -0.399 | -1.658 | 3.639 |
| H18 | -1.584 | -3.116 | 1.803 |